Computed bond dissociation enthalpies (gas phase, 298.15 K, ±2 kJ/mol)

**ClC1CCC(Cl)C1**

bond: radicals formed | bond dissociation enthalpy (kJ/mol)
C-H: ClC1[CH]C(Cl)CC1 + [H] | 404
C-H: ClC1[CH]CC(Cl)C1 + [H] | 401
C-H: Cl[C]1CCC(Cl)C1 + [H] | 396
C-Cl: [Cl] + ClC1C[CH]CC1 | 343

**FC(F)(F)C1CCC(Br)C1**

C-F: [F] + F[C](F)C1CCC(Br)C1 | 535
C-C: F[C](F)F + BrC1C[CH]CC1 | 414
C-H: FC(F)(F)[C]1CCC(Br)C1 + [H] | 413
C-H: FC(F)(F)C1[CH]CC(Br)C1 + [H] | 411
C-H: FC(F)(F)C1CC[C](Br)C1 + [H] | 409
C-H: FC(F)(F)C1[CH]C(Br)CC1 + [H] | 400
C-H: FC(F)(F)C1C[CH]C(Br)C1 + [H] | 397
C-Br: FC(F)(F)C1C[CH]CC1 + [Br] | 291